Calculated positions (Å) and forces (eV/Å, ±0.009), one bond to hydrogen stretched or pressed. Atoms in the order of the SMILES, hydrogens last

molecule,bond,relaxed length (Å),length (Å),"force on H, away from its neighbour (eV/Å)",energy above the relaxed shape (eV)
CC(=O)OC1=C[C@H]([Si](C)(C)C)C1,C9–H18,1.092,1.005,3.634,0.144
CC(=O)O/C=C/N(C)C,C1–H10,1.088,1.305,-4.001,0.530
C=C[C@@H]1C=C[C@H](F)C=C1,C1–H10,1.081,1.297,-4.213,0.558
O=C[C@H](c1ccccc1)C(F)(F)F,C7–H18,1.081,1.297,-4.196,0.554
C/N=C(\CCl)c1ccccc1,C8–H18,1.081,1.297,-4.178,0.552
C=C[C@H](S/C=C/c1cccs1)c1ccc(F)cc1,C17–H30,1.080,0.951,6.702,0.381

CC(=O)OC1=C[C@H]([Si](C)(C)C)C1

atom x y z Fx Fy Fz
C1 -0.250 -3.067 -3.829 0.007 0.019 -0.014
C2 -0.749 -2.235 -2.688 -0.024 -0.001 -0.002
O3 -1.813 -1.687 -2.622 0.030 -0.008 -0.001
O4 0.188 -2.184 -1.701 -0.010 0.014 0.013
C5 -0.094 -1.463 -0.570 0.014 -0.023 -0.020
C6 -1.099 -0.723 -0.083 -0.031 0.020 0.006
C7 -0.306 -0.367 1.169 -0.002 0.009 0.012
Si8 0.132 1.447 1.378 0.024 0.017 0.071
C9 -1.422 2.402 1.783 2.319 0.300 2.516
C10 1.370 1.620 2.768 0.002 -0.011 0.002
C11 0.866 2.087 -0.216 0.013 0.028 0.018
C12 0.837 -1.282 0.585 0.011 -0.005 -0.002
H13 -0.064 -4.083 -3.485 -0.001 -0.009 0.005
H14 0.693 -2.665 -4.194 -0.005 -0.001 0.005
H15 -0.989 -3.070 -4.621 -0.005 -0.004 0.001
H16 -2.078 -0.453 -0.437 0.011 -0.007 -0.007
H17 -0.730 -0.774 2.092 0.004 0.002 -0.005
H18 -2.100 2.315 1.046 -2.446 -0.320 -2.669
H19 -1.208 3.463 1.915 0.050 0.004 0.054
H20 -1.880 2.037 2.703 0.051 0.005 0.054
H21 2.287 1.071 2.549 0.005 -0.003 0.007
H22 1.640 2.665 2.929 -0.005 -0.002 -0.004
H23 0.966 1.234 3.706 0.004 0.006 -0.012
H24 1.763 1.536 -0.501 0.005 -0.003 -0.001
H25 0.151 2.005 -1.035 -0.012 0.002 -0.025
H26 1.143 3.139 -0.116 -0.008 -0.025 -0.002
H27 1.029 -2.179 1.172 0.005 0.000 0.001
H28 1.781 -0.784 0.361 -0.007 -0.001 -0.001

CC(=O)O/C=C/N(C)C

atom x y z Fx Fy Fz
C1 3.007 2.626 0.365 -0.986 1.007 3.114
C2 1.822 2.037 -0.339 -0.064 0.041 0.260
O3 1.300 2.484 -1.326 0.032 0.029 -0.035
O4 1.404 0.921 0.296 -0.006 -0.034 -0.022
C5 0.291 0.277 -0.237 0.005 0.011 -0.017
C6 -0.118 -0.842 0.369 0.029 0.008 0.030
N7 -1.141 -1.675 -0.066 0.015 0.009 -0.024
C8 -1.902 -1.192 -1.196 -0.035 -0.010 0.017
C9 -1.966 -2.205 1.003 -0.011 -0.021 0.017
H10 2.653 3.010 1.561 1.085 -1.181 -3.666
H11 3.785 1.874 0.474 -0.033 0.033 0.197
H12 3.375 3.472 -0.202 -0.043 0.095 0.153
H13 -0.128 0.730 -1.118 0.003 -0.005 0.007
H14 0.396 -1.175 1.262 -0.013 0.002 -0.015
H15 -2.430 -0.254 -0.972 0.002 -0.007 0.001
H16 -2.633 -1.947 -1.478 0.006 0.012 0.003
H17 -1.239 -1.019 -2.040 0.018 0.000 -0.013
H18 -1.328 -2.609 1.787 -0.011 0.010 -0.010
H19 -2.618 -1.441 1.445 0.001 -0.006 -0.003
H20 -2.586 -3.009 0.613 0.006 0.009 0.006

C=C[C@@H]1C=C[C@H](F)C=C1

atom x y z Fx Fy Fz
C1 0.248 -1.350 -2.727 2.663 -0.661 -2.595
C2 0.547 -0.692 -1.608 0.249 -0.033 -0.165
C3 -0.446 -0.380 -0.517 -0.047 -0.052 -0.005
C4 -0.581 1.105 -0.358 -0.006 0.032 -0.025
C5 -0.346 1.756 0.781 0.004 0.023 -0.002
C6 0.055 1.071 2.041 0.030 0.007 0.025
F7 1.284 1.608 2.469 -0.022 -0.007 -0.006
C8 0.209 -0.404 1.898 -0.015 -0.026 -0.053
C9 -0.029 -1.053 0.758 0.016 0.029 0.021
H10 1.148 -1.590 -3.629 -2.929 0.775 2.928
H11 -0.757 -1.705 -2.918 0.088 -0.062 -0.158
H12 1.560 -0.345 -1.432 -0.019 0.005 0.009
H13 -1.412 -0.791 -0.832 -0.012 0.005 0.009
H14 -0.869 1.657 -1.244 0.004 -0.006 0.008
H15 -0.440 2.833 0.829 -0.002 -0.015 -0.002
H16 -0.646 1.306 2.845 -0.004 0.001 -0.002
H17 0.528 -0.942 2.780 0.002 -0.001 0.013
H18 0.099 -2.127 0.713 0.001 -0.014 -0.001

O=C[C@H](c1ccccc1)C(F)(F)F

atom x y z Fx Fy Fz
O1 -2.723 0.537 -1.742 0.033 -0.002 -0.003
C2 -1.542 0.329 -1.836 -0.045 -0.010 -0.003
C3 -0.464 0.999 -1.001 0.010 0.002 -0.008
C4 0.199 -0.040 -0.124 -0.013 0.005 -0.004
C5 -0.577 -0.888 0.667 0.064 0.017 -0.013
C6 0.031 -1.845 1.470 0.053 -0.182 0.153
C7 1.416 -1.966 1.483 1.617 -2.597 2.186
C8 2.193 -1.128 0.693 0.200 -0.124 0.108
C9 1.585 -0.168 -0.108 -0.077 -0.024 0.016
C10 -0.982 2.187 -0.212 0.016 0.020 0.001
F11 -1.536 3.093 -1.021 -0.005 0.011 -0.016
F12 0.030 2.794 0.424 0.006 -0.015 0.000
F13 -1.882 1.849 0.706 -0.010 -0.006 0.015
H14 -1.143 -0.421 -2.540 0.005 0.000 -0.002
H15 0.280 1.399 -1.693 -0.008 0.005 0.009
H16 -1.655 -0.793 0.662 -0.009 -0.008 0.004
H17 -0.577 -2.495 2.082 -0.008 0.006 -0.006
H18 1.982 -2.861 2.232 -1.830 2.893 -2.427
H19 3.270 -1.217 0.702 -0.023 0.009 -0.010
H20 2.190 0.488 -0.719 0.018 0.000 0.001

C/N=C(\CCl)c1ccccc1

atom x y z Fx Fy Fz
C1 1.528 -2.406 -1.597 0.003 0.004 0.009
N2 0.455 -1.535 -1.143 -0.006 -0.015 -0.018
C3 0.726 -0.564 -0.361 0.016 -0.001 -0.009
C4 2.124 -0.229 0.101 -0.016 0.015 0.022
Cl5 2.503 -1.076 1.634 0.003 0.000 -0.005
C6 -0.384 0.300 0.113 -0.034 0.048 0.072
C7 -1.617 0.263 -0.547 -0.195 -0.014 -0.127
C8 -2.669 1.056 -0.114 -3.226 -0.109 -1.814
C9 -2.510 1.890 0.991 -0.270 0.046 -0.084
C10 -1.293 1.927 1.656 0.055 -0.049 -0.028
C11 -0.233 1.139 1.218 -0.027 0.005 -0.030
H12 1.087 -3.294 -2.039 -0.002 -0.006 -0.001
H13 2.194 -2.713 -0.788 -0.002 -0.002 0.002
H14 2.122 -1.911 -2.368 -0.001 0.004 -0.008
H15 2.241 0.833 0.289 -0.004 -0.003 0.001
H16 2.865 -0.548 -0.622 0.007 -0.007 -0.011
H17 -1.726 -0.394 -1.396 0.011 -0.012 -0.009
H18 -3.803 1.021 -0.743 3.650 0.109 2.030
H19 -3.333 2.506 1.328 0.027 -0.010 0.000
H20 -1.164 2.565 2.519 -0.017 -0.001 -0.005
H21 0.700 1.165 1.763 0.026 -0.001 0.014

C=C[C@H](S/C=C/c1cccs1)c1ccc(F)cc1

atom x y z Fx Fy Fz
C1 -0.993 0.757 4.506 -0.009 0.013 0.049
C2 -1.387 0.221 3.354 -0.032 -0.016 -0.007
C3 -0.563 0.258 2.103 0.017 -0.001 -0.023
S4 -1.430 1.388 0.944 0.003 0.007 0.002
C5 -0.487 1.153 -0.506 0.004 -0.001 0.006
C6 -0.152 2.169 -1.316 0.004 -0.019 -0.025
C7 0.513 2.018 -2.597 -0.018 0.002 0.041
C8 0.944 3.030 -3.419 0.012 0.011 -0.028
C9 1.582 2.559 -4.597 -0.002 0.018 0.013
C10 1.624 1.195 -4.652 0.003 0.007 -0.012
S11 0.886 0.479 -3.282 -0.004 -0.011 0.003
C12 -0.354 -1.114 1.512 -0.021 0.020 0.007
C13 0.931 -1.646 1.434 -0.025 0.005 -0.007
C14 1.153 -2.913 0.905 0.046 -0.057 -0.022
C15 0.066 -3.635 0.454 0.059 0.113 0.063
F16 0.266 -4.858 -0.064 -0.016 0.001 -0.001
C17 -1.226 -3.139 0.511 4.972 3.529 2.207
C18 -1.427 -1.873 1.041 0.098 0.049 0.041
H19 -0.040 1.261 4.593 0.011 0.004 -0.004
H20 -1.613 0.706 5.390 0.008 -0.003 -0.021
H21 -2.348 -0.276 3.281 0.009 0.002 -0.001
H22 0.407 0.702 2.325 -0.003 -0.001 0.005
H23 -0.246 0.126 -0.763 0.002 -0.002 0.002
H24 -0.386 3.185 -1.023 0.000 0.007 -0.002
H25 0.805 4.074 -3.178 0.001 -0.011 0.002
H26 1.989 3.198 -5.365 -0.004 -0.002 0.005
H27 2.042 0.574 -5.425 0.005 -0.006 -0.004
H28 1.771 -1.064 1.788 0.009 0.010 0.004
H29 2.145 -3.335 0.835 -0.013 0.015 0.004
H30 -1.948 -3.665 0.184 -5.111 -3.678 -2.296
H31 -2.426 -1.459 1.068 -0.007 -0.005 -0.001